Conformers (calculated, isolated molecules, atoms numbered as in the SMILES, hydrogens last, machine-learned potential, ±0.004 eV)

CC(C)[C@H]1C[C@@H]2CCCCCC[C@@H]2CCS1

conformer: shape; energy above the lowest (eV)
1: C1-C2-C4-C5 -69°; 0.000
2: C1-C2-C4-C5 69°; 0.011
3: C1-C2-C4-C5 172°; 0.035
4: C1-C2-C4-C5 161°; 0.055
5: C1-C2-C4-C5 -66°; 0.059

CC[C@H](C)N=[N+]=[N-]

conformer: shape | energy above the lowest (eV)
1: C1-C2-C3-C4 -176°; C2-C3-N5-N6 -171° | 0.000
2: C1-C2-C3-C4 -177°; C2-C3-N5-N6 62° | 0.009
3: C1-C2-C3-C4 -63°; C2-C3-N5-N6 -172° | 0.028
4: C1-C2-C3-C4 -67°; C2-C3-N5-N6 -66° | 0.028
5: C1-C2-C3-C4 -64°; C2-C3-N5-N6 65° | 0.032